Reaction enthalpies from bond strengths (calculated, gas phase, 298.15 K, bond dissociation enthalpies in kcal/mol, ±0.5 kcal/mol):

COc1cccc(O)c1 + N → CN + Oc1cccc(O)c1
Broken: C-O in COc1cccc(O)c1 64.6, N-H in N 107.2
Formed: C-N in CN 84.2, O-H in Oc1cccc(O)c1 87.1
ΔH = 171.8 - 171.3 = 0.5 kcal/mol

NC(=O)CC(=O)NCO + N → NNCO + NC(=O)CC=O
Broken: N-C in NC(=O)CC(=O)NCO 100.3, N-H in N 107.2
Formed: N-N in NNCO 65.4, C-H in NC(=O)CC=O 90.2
ΔH = 207.5 - 155.6 = 51.9 kcal/mol